Proton affinities, calculated (gas phase, 298.15 K, ±2 kJ/mol)

**C#CCC1CCC=CC1CCO**

ion formed: atom, proton affinity (kJ/mol)
C#CCC1CCC=CC1CC[OH2+]: O, 842

**COc1c[nH]c2cc(O)ccc12**

C[OH+]c1c[nH]c2cc(O)ccc12: O, 803
COc1c[nH]c2cc([OH2+])ccc12: O, 778

**CC1(NO)CCC(C#N)C(NN)C1**

CC1(NO)CCC(C#N)C([NH2+]N)C1: N, 941
CC1([NH2+]O)CCC(C#N)C(NN)C1: N, 939
CC1(NO)CCC(C#N)C(N[NH3+])C1: N, 914
CC1(NO)CCC(C#[NH+])C(NN)C1: N, 842

**O=CN1C=CNC=C1**

[OH+]=CN1C=CNC=C1: O, 923
O=CN1C=C[NH2+]C=C1: N, 864

**O=C1CC(C(F)(F)F)CCN1Br**

[OH+]=C1CC(C(F)(F)F)CCN1Br: O, 871

**O=CC1=NNCC1**

[OH+]=CC1=NNCC1: O, 886
O=CC1=N[NH2+]CC1: N, 853
O=CC1=[NH+]NCC1: N, 849

**NC(=O)c1ccnnn1**

NC(=O)c1ccn[nH+]n1: N, 861
NC(=O)c1cc[nH+]nn1: N, 852
NC(=O)c1ccnn[nH+]1: N, 848
NC(=[OH+])c1ccnnn1: O, 828